Distorted molecules: calculated positions (Å) and forces (kJ/mol/Å, ±0.9); atoms in the order of the SMILES, hydrogens last

Nc1ccc(CC(=S)c2ccc(F)cc2)cc1:

Energy above the relaxed shape: 1108.0 kJ/mol

{"atoms": ["N", "C", "C", "C", "C", "C", "C", "S", "C", "C", "C", "C", "F", "C", "C", "C", "C", "H", "H", "H", "H", "H", "H", "H", "H", "H", "H", "H", "H"],
 "positions": [[1.425, -1.544, -4.167], [1.119, -0.641, -2.956], [-0.318, -0.152, -2.786], [-0.328, 0.82, -1.805], [0.704, 1.114, -1.079], [0.185, 1.971, 0.133], [-1.02, 1.849, 0.98], [-2.176, 2.769, 0.706], [-0.889, 0.503, 1.869], [-2.13, 0.228, 2.579], [-2.008, -0.865, 3.17], [-1.096, -1.624, 3.548], [-0.849, -2.61, 4.102], [0.143, -1.28, 2.733], [0.016, -0.397, 1.806], [1.866, 0.562, -1.229], [2.169, -0.367, -2.298], [0.671, -2.001, -4.53], [2.326, -2.084, -4.077], [-1.197, -0.526, -3.499], [-1.424, 1.077, -1.801], [1.024, 2.206, 0.884], [0.172, 3.082, -0.232], [-3.245, 0.758, 2.434], [-2.989, -1.144, 3.878], [1.212, -2.022, 2.849], [1.084, 0.174, 1.325], [2.65, 0.914, -0.56], [3.162, -0.607, -2.376]],
 "forces": [[247.4, 252.9, 289.8], [-552.4, -470.0, -761.0], [350.3, -138.1, -143.5], [-760.9, -310.7, -552.3], [-226.1, 324.2, 564.5], [453.8, 460.8, -11.9], [511.8, -687.3, 24.6], [-510.0, 344.6, -0.8], [-949.3, 745.2, -112.7], [-46.9, 744.8, -589.7], [-1157.5, -465.5, 804.9], [1075.3, 608.6, -850.8], [-64.0, -1034.1, 761.2], [186.8, -638.7, 393.8], [900.4, 335.0, -354.4], [489.9, -115.3, -24.4], [83.6, 453.7, 580.5], [-194.5, -162.1, -92.3], [-185.9, 71.5, -6.7], [214.6, 99.1, 181.7], [132.4, 105.9, 134.6], [-51.2, -101.4, -72.8], [-35.6, -180.9, -1.9], [359.9, -102.7, 39.0], [148.2, 32.7, -174.2], [-334.9, 221.5, -25.9], [-277.6, -244.4, 85.5], [9.7, -40.3, -3.8], [182.5, -108.6, -80.7]]}

CSc1cccc(/C=C/[Si](C)(C)C)c1:

Energy above the relaxed shape: 494.7 kJ/mol

{"atoms": ["C", "S", "C", "C", "C", "C", "C", "C", "C", "Si", "C", "C", "C", "C", "H", "H", "H", "H", "H", "H", "H", "H", "H", "H", "H", "H", "H", "H", "H", "H", "H", "H"],
 "positions": [[1.167, 0.283, -4.703], [2.543, 1.233, -4.374], [2.329, 1.365, -2.618], [3.271, 2.004, -1.764], [3.268, 2.008, -0.443], [2.226, 1.335, 0.15], [1.146, 0.66, -0.437], [0.013, -0.076, 0.184], [-0.325, 0.053, 1.527], [-1.76, -0.817, 1.993], [-2.878, 0.248, 3.011], [-1.148, -2.318, 3.21], [-2.743, -1.654, 0.664], [1.383, 0.701, -1.857], [0.265, 0.736, -4.58], [1.21, -0.714, -4.409], [1.249, 0.425, -5.945], [4.03, 2.29, -2.251], [3.996, 2.515, 0.125], [2.087, 1.333, 1.341], [-0.723, -0.473, -0.523], [0.463, 0.486, 2.281], [-3.743, -0.135, 3.483], [-2.284, 0.9, 3.959], [-3.268, 1.153, 2.269], [-0.684, -3.118, 2.881], [-0.668, -1.818, 4.124], [-2.133, -2.913, 3.845], [-3.235, -0.937, -0.051], [-2.212, -2.528, 0.161], [-3.593, -2.128, 1.03], [0.508, 0.205, -2.427]],
 "forces": [[112.8, 30.6, -568.7], [107.4, 119.2, 187.1], [54.6, -19.5, 269.8], [-364.0, -205.3, -173.1], [-145.6, -64.1, 149.5], [-249.7, -76.2, 592.3], [288.2, 67.4, -240.0], [25.8, 210.3, 123.8], [364.6, 81.1, -168.2], [-158.6, -348.9, 305.4], [125.6, 491.1, 48.3], [-527.9, 389.7, 413.1], [87.8, 33.9, -213.7], [-465.4, -189.7, -159.9], [-239.4, 121.0, 101.7], [5.1, -155.0, 34.2], [-32.2, -117.0, 274.3], [566.4, 286.6, -319.9], [66.0, 27.8, 48.7], [91.8, 26.9, -239.6], [39.1, -9.2, 23.4], [-165.3, -64.3, -152.7], [-83.2, -72.1, 28.9], [-140.3, -186.5, -273.2], [86.8, -203.0, 176.9], [277.1, -334.4, -181.3], [-12.6, -81.1, -134.5], [219.5, 188.3, -193.5], [96.9, -61.9, 13.4], [-32.8, 144.0, 20.5], [-142.9, -79.8, 140.1], [144.2, 50.3, 67.1]]}

O=C1OC[C@H]1CCl:

Energy above the relaxed shape: 157.8 kJ/mol

{"atoms": ["O", "C", "O", "C", "C", "C", "Cl", "H", "H", "H", "H", "H"],
 "positions": [[-1.056, 1.604, 1.73], [-0.465, 0.732, 1.194], [0.009, -0.434, 1.932], [0.655, -0.915, 0.835], [0.258, 0.274, -0.113], [-0.647, 0.274, -1.295], [0.306, -0.468, -2.679], [1.616, -1.007, 0.912], [0.197, -1.93, 0.306], [1.18, 1.102, -0.351], [-1.018, 1.224, -1.639], [-1.417, -0.372, -0.97]],
 "forces": [[-12.6, 2.1, -97.7], [88.4, -81.9, 195.4], [-144.4, 178.8, 27.3], [-525.9, -245.6, -550.4], [235.4, 395.6, 130.0], [136.2, -131.6, -41.2], [-73.4, 25.9, 51.6], [535.7, -66.0, 74.1], [94.1, 207.7, 169.6], [-218.4, -230.5, 87.2], [10.5, 25.9, 20.4], [-125.6, -80.7, -66.5]]}

NC[C@H](C=O)/C=C/C(=O)O:

Energy above the relaxed shape: 114.8 kJ/mol

{"atoms": ["N", "C", "C", "C", "O", "C", "C", "C", "O", "O", "H", "H", "H", "H", "H", "H", "H", "H", "H"],
 "positions": [[-0.015, 2.607, -1.572], [0.601, 1.592, -0.773], [-0.412, 0.548, -0.502], [-1.653, 1.083, 0.383], [-1.593, 2.281, 0.9], [0.101, -0.639, 0.356], [-0.018, -1.935, 0.039], [0.512, -3.068, 0.749], [0.402, -4.209, 0.488], [1.198, -2.661, 1.939], [0.785, 3.213, -1.987], [-0.606, 3.215, -0.893], [1.397, 1.084, -1.281], [0.962, 1.98, 0.17], [-0.9, 0.137, -1.345], [-2.428, 0.395, 0.53], [0.703, -0.339, 1.276], [-0.509, -2.236, -0.897], [1.525, -3.434, 2.383]],
 "forces": [[54.3, 310.2, -28.5], [-21.1, -26.2, 48.6], [-213.4, -139.7, 345.0], [391.6, 577.5, 59.0], [-78.9, -519.2, -195.5], [119.9, 117.9, 65.5], [-74.8, 69.6, -160.9], [158.2, 141.2, 352.7], [-28.3, -172.1, -88.5], [-96.0, 58.7, -172.1], [-207.4, -102.4, 101.1], [146.3, -111.5, -167.8], [61.3, 11.5, -44.7], [34.0, -5.5, 38.2], [-18.2, -28.8, -132.3], [-150.9, -79.9, 44.9], [-93.4, -51.6, -114.3], [8.1, 23.7, 43.1], [8.6, -73.2, 6.7]]}

N#CCOC(=O)/C=C/CF:

Energy above the relaxed shape: 63.1 kJ/mol

{"atoms": ["N", "C", "C", "O", "C", "O", "C", "C", "C", "F", "H", "H", "H", "H", "H", "H"],
 "positions": [[2.129, 1.455, 3.403], [1.099, 1.586, 2.898], [-0.225, 1.747, 2.284], [-0.571, 0.618, 1.494], [0.018, 0.592, 0.269], [0.75, 1.462, -0.12], [-0.378, -0.621, -0.467], [0.162, -0.726, -1.755], [-0.245, -1.996, -2.541], [-1.076, -2.871, -1.874], [-0.231, 2.654, 1.684], [-0.977, 1.807, 3.065], [-1.033, -1.326, 0.021], [0.742, -0.075, -2.141], [-0.748, -1.683, -3.457], [0.664, -2.534, -2.814]],
 "forces": [[9.0, -0.8, 4.6], [-9.8, 0.8, -5.4], [0.2, 0.6, 2.6], [0.4, 4.1, 7.4], [-15.0, -12.5, 16.4], [4.6, 8.3, -0.2], [169.5, 84.9, -252.9], [-638.6, -649.2, 518.8], [77.8, 112.7, -29.6], [24.6, 55.6, 18.7], [0.2, 0.4, -0.6], [-0.5, 0.4, 1.3], [6.9, -11.6, -30.8], [379.2, 428.1, -249.2], [-3.3, -11.6, 0.7], [-5.2, -10.4, -1.8]]}

C#CCC1=C[C@H](CF)C1:

Energy above the relaxed shape: 45.9 kJ/mol

{"atoms": ["C", "C", "C", "C", "C", "C", "C", "F", "C", "H", "H", "H", "H", "H", "H", "H", "H", "H"],
 "positions": [[-1.455, 0.058, -3.218], [-1.641, -0.33, -2.081], [-1.754, -0.891, -0.695], [-0.681, -0.486, 0.195], [-0.57, 0.136, 1.307], [0.96, -0.001, 1.389], [1.676, 1.349, 1.259], [3.022, 1.175, 1.119], [0.806, -0.73, -0.008], [-1.358, 0.476, -4.155], [-1.911, -2.002, -0.781], [-2.707, -0.524, -0.262], [-1.243, 0.549, 1.985], [1.375, -0.616, 2.183], [1.576, 1.926, 2.211], [1.351, 1.955, 0.47], [1.315, -0.188, -0.845], [1.176, -1.748, 0.018]],
 "forces": [[-38.4, -63.5, 212.1], [39.4, -26.8, 6.5], [-236.1, -19.5, -117.0], [130.7, -208.5, -345.4], [172.8, 92.7, 279.4], [-25.5, 112.1, -126.3], [-15.4, -68.7, 290.1], [100.5, -37.1, -37.6], [65.0, 66.0, 23.7], [15.2, 45.7, -122.9], [52.7, 88.2, 14.9], [28.8, -13.7, -28.0], [-107.0, 62.7, 88.2], [-2.2, 10.4, 8.6], [-26.0, -30.5, -59.0], [-77.1, 57.4, -130.3], [-56.1, -39.9, 57.3], [-21.3, -27.0, -14.5]]}

CO[C@H](F)CCO:

Energy above the relaxed shape: 120.7 kJ/mol

{"atoms": ["C", "O", "C", "F", "C", "C", "O", "H", "H", "H", "H", "H", "H", "H", "H", "H"],
 "positions": [[-0.946, 1.219, 1.783], [-0.273, 0.325, 0.944], [0.194, 0.76, -0.318], [-0.911, 1.132, -1.0], [0.978, -0.307, -0.926], [0.175, -1.619, -1.146], [0.124, -2.295, 0.002], [-0.21, 2.114, 1.938], [-1.128, 0.871, 2.714], [-1.873, 1.623, 1.334], [0.794, 1.718, -0.112], [1.955, -0.447, -0.356], [1.296, 0.189, -1.984], [-0.792, -1.403, -1.553], [0.754, -2.128, -1.796], [-0.146, -1.798, 0.689]],
 "forces": [[179.8, 414.3, -311.0], [19.6, -166.1, 4.7], [2.2, 249.8, 347.0], [-40.6, 6.7, -114.3], [157.9, 66.8, -304.0], [35.4, 370.2, 64.7], [108.6, -475.5, -78.5], [-133.5, -103.1, -17.8], [-45.0, -179.9, 252.1], [41.2, -30.2, 13.6], [-60.3, -107.3, -54.7], [-139.6, -7.2, -62.4], [-59.6, -131.2, 209.3], [-57.2, 21.9, -43.6], [135.4, -200.2, -223.5], [-144.3, 270.9, 318.5]]}

C=CS(=O)(=O)CCB(O)O:

Energy above the relaxed shape: 168.6 kJ/mol

{"atoms": ["C", "C", "S", "O", "O", "C", "C", "B", "O", "O", "H", "H", "H", "H", "H", "H", "H", "H", "H"],
 "positions": [[0.676, 2.205, 0.933], [-0.037, 2.141, -0.26], [0.3, 0.78, -1.282], [1.494, 0.129, -0.834], [0.225, 1.396, -2.565], [-1.065, -0.293, -0.994], [-1.028, -0.839, 0.449], [0.323, -1.658, 0.796], [0.827, -2.716, 0.05], [0.819, -1.346, 1.969], [1.409, 1.537, 1.246], [0.452, 3.039, 1.644], [-0.773, 2.89, -0.544], [-0.833, -1.062, -1.788], [-1.85, 0.249, -1.266], [-1.827, -1.723, 0.432], [-1.179, -0.151, 1.039], [0.471, -2.94, -0.733], [1.665, -1.806, 2.133]],
 "forces": [[-290.9, 233.4, -151.0], [171.3, -8.0, 353.4], [7.2, 151.7, 31.8], [11.5, -31.2, 1.2], [-4.1, -59.8, -127.9], [406.2, -289.4, 28.0], [80.6, -905.4, -728.8], [-150.7, -37.9, -235.1], [171.0, 157.9, 457.1], [206.3, -14.1, 174.4], [93.8, -125.1, 8.4], [27.8, -67.2, -79.3], [14.8, -36.1, -7.8], [-58.7, 44.3, 78.5], [-352.9, 193.8, -97.6], [111.1, 204.2, 50.6], [-192.8, 640.3, 610.6], [-184.5, -77.7, -370.7], [-67.0, 26.5, 4.3]]}